Computed reaction enthalpies from bond strengths (isolated molecules, 298.15 K, bond dissociation enthalpies in kJ/mol, ±3 kJ/mol):

Nc1[nH]ncc1NO + Cl → ONc1cn[nH]c1Cl + N; broken C-N in Nc1[nH]ncc1NO 464.9, Cl-H in Cl 431.1; formed C-Cl in ONc1cn[nH]c1Cl 424.1, N-H in N 448.6; ΔH 896.0 - 872.7 = 23.3 kJ/mol

CC(Cc1ccco1)OC(=O)CC1CC1 + Cl → CC(Cc1ccc(Cl)o1)OC(=O)CC1CC1 + [H][H]; broken C-H in CC(Cc1ccco1)OC(=O)CC1CC1 501.1, Cl-H in Cl 431.1; formed C-Cl in CC(Cc1ccc(Cl)o1)OC(=O)CC1CC1 426.8, H-H in [H][H] 435.4; ΔH 932.2 - 862.2 = 70.0 kJ/mol

CC(=O)c1cccc(CCC(C)C)c1 + CCl → C + CC(=O)c1cccc(CCC(C)(C)Cl)c1; broken H-C in CC(=O)c1cccc(CCC(C)C)c1 405.3, C-Cl in CCl 349.7; formed H-C in C 438.0, C-Cl in CC(=O)c1cccc(CCC(C)(C)Cl)c1 357.4; ΔH 755.0 - 795.4 = -40.4 kJ/mol